# Proton affinities (calculated, isolated molecules, 298.15 K, machine-learned potential, ±0.4 kcal/mol)

## Clc1c[nH]cn1

| ion formed | atom | proton affinity (kcal/mol) |
| --- | --- | --- |
| Clc1c[nH]c[nH+]1 | N | 218.9 |

## COC(=O)C(N)F

| ion formed | atom | proton affinity (kcal/mol) |
| --- | --- | --- |
| COC(=O)C([NH3+])F | N | 202.3 |
| COC(=[OH+])C(N)F | O | 195.5 |